Enthalpies of homolysis of C=CN1CCOC(Cl)C1 (calculated, gas phase, 298.15 K, ±2 kJ/mol):

| bond | radicals formed | enthalpy of homolysis (kJ/mol) |
| --- | --- | --- |
| C-Cl | C=CN1C[CH]OCC1 + chlorine atom ([Cl]) | 352.4 |
| C-H | C=CN1[CH]C(Cl)OCC1 + hydrogen atom ([H]) | 371.7 |
| C-H | C=CN1[CH]COC(Cl)C1 + hydrogen atom ([H]) | 385.3 |
| C-H | C=CN1CCO[C](Cl)C1 + hydrogen atom ([H]) | 404.7 |
| C-N | vinyl radical ([CH]=C) + ClC1C[N]CCO1 | 405.7 |
| C-H | C=CN1C[CH]OC(Cl)C1 + hydrogen atom ([H]) | 414.9 |
| C-H | C=[C]N1CCOC(Cl)C1 + hydrogen atom ([H]) | 450.5 |
| C-H | [CH]=CN1CCOC(Cl)C1 + hydrogen atom ([H]) | 470.3 |